Geometry and vibrations, computed (gas phase, Å, at the energy minimum)

C[Si](C)(CCC(=O)[C@H]1CCC[C@@H]2CCCC[C@@H]2C1)n1cncc1Cl, C19H31ClN2OSi:

55
C19H31ClN2OSi
H -0.437 -4.572 -2.971
H -1.908 -2.593 -2.774
C -2.335 0.353 -0.015
H -0.505 -2.177 -0.119
Si 1.049 1.726 2.990
H 0.552 -0.565 3.642
H -2.076 -3.609 -1.355
H 1.738 -3.375 -3.321
H -0.829 0.484 3.924
N 2.418 2.145 -0.719
H 0.339 -4.173 -1.447
H -3.390 0.627 0.058
C 1.764 2.511 0.357
C -0.147 -3.741 -2.327
H -0.926 -0.611 -3.641
C 0.838 -2.825 -3.043
C 2.595 0.576 0.858
H -3.008 -1.108 -1.386
H -0.590 3.410 2.188
H 0.367 -0.138 -0.932
N 1.823 1.595 1.379
C -1.378 -2.958 -1.888
C 1.206 -1.642 -2.153
C -1.676 1.402 -0.951
C -1.019 -1.766 -0.996
C -0.054 0.228 3.198
C 2.385 1.732 4.280
H -0.643 1.593 -0.650
C -1.794 0.595 1.380
C -0.011 -0.835 -1.684
H 3.551 0.351 -1.105
H 0.864 4.184 2.866
H 0.037 -0.463 1.135
C -0.581 0.020 -2.820
H 0.256 0.601 -3.214
H 1.732 -2.021 -1.270
C -2.320 -1.093 -0.537
H -2.791 -1.735 0.214
C 2.953 0.916 -0.412
O -2.219 1.524 2.039
H 3.044 2.592 4.154
H 1.901 -0.976 -2.670
C 0.163 3.354 2.971
Cl 2.946 -0.843 1.747
H -2.683 0.579 -2.658
H -1.610 1.897 -3.033
H 0.389 -2.467 -3.973
H 1.221 3.434 0.464
H -1.161 -1.280 2.091
H 1.941 1.791 5.275
C -1.704 0.999 -2.421
H -0.358 3.477 3.923
H -2.207 2.343 -0.805
C -0.703 -0.300 1.921
H 2.990 0.827 4.235

Harmonic vibrations (cm^-1): 1, 27, 34, 51, 62, 65, 95, 102, 118, 138, 146, 152, 167, 175, 184, 203, 207, 221, 226, 233, 266, 267, 284, 302, 306, 325, 335, 353, 376, 392, 435, 449, 454, 510, 511, 544, 547, 592, 608, 634, 646, 668, 672, 675, 703, 716, 724, 762, 791, 813, 826, 833, 837, 846, 847, 865, 867, 873, 876, 912, 923, 927, 936, 954, 965, 987, 992, 1030, 1048, 1063, 1072, 1080, 1083, 1113, 1118, 1129, 1137, 1142, 1152, 1164, 1182, 1191, 1212, 1227, 1234, 1248, 1251, 1266, 1280, 1288, 1295, 1295, 1297, 1302, 1304, 1317, 1330, 1331, 1350, 1359, 1367, 1372, 1374, 1379, 1386, 1388, 1390, 1397, 1408, 1417, 1422, 1438, 1456, 1458, 1463, 1465, 1472, 1480, 1488, 1490, 1492, 1495, 1497, 1508, 1515, 1520, 1546, 1745, 3000, 3006, 3011, 3016, 3019, 3022, 3026, 3030, 3031, 3033, 3034, 3040, 3041, 3042, 3050, 3055, 3061, 3063, 3068, 3072, 3079, 3084, 3088, 3090, 3093, 3110, 3112, 3127, 3141, 3259, 3268
Zero-point energy: 1252.6 kJ/mol
Entropy at 298.15 K (vibrations below 60 cm^-1 counted as 60): 698.8 J/(mol K)
Rotational constants (GHz): 0.306, 0.171, 0.146

Nc1ccc([C@H]2C(=O)NC(=O)[C@H]2F)cc1, C10H9FN2O2:

24
C10H9FN2O2
H -0.879 -1.454 -0.740
O 2.982 -2.988 2.123
H 2.826 -0.476 1.009
N 0.735 -2.514 2.341
N -1.997 2.381 -2.923
H 0.550 2.251 0.853
C -0.793 -0.377 -0.787
C -1.412 0.303 -1.823
H -1.617 3.287 -3.140
O -1.350 -1.554 2.217
H -2.167 1.841 -3.754
C -0.174 -1.525 1.977
H -0.543 3.464 -0.981
C 0.005 1.695 0.101
C 0.629 -0.417 1.297
C 1.946 -1.108 0.933
H -1.974 -0.245 -2.568
F 1.893 -1.621 -0.349
H 0.473 -3.309 2.901
C -0.609 2.385 -0.936
C 2.018 -2.315 1.873
C -1.324 1.695 -1.914
H 0.855 0.292 2.100
C -0.073 0.309 0.190

Harmonic vibrations (cm^-1): 34, 41, 64, 131, 134, 170, 244, 278, 290, 300, 356, 392, 416, 418, 512, 530, 576, 606, 623, 645, 654, 668, 724, 754, 762, 823, 826, 847, 854, 904, 948, 957, 969, 984, 1035, 1093, 1123, 1147, 1190, 1204, 1216, 1252, 1288, 1312, 1323, 1346, 1359, 1368, 1378, 1380, 1475, 1564, 1635, 1658, 1678, 1815, 1856, 3039, 3130, 3166, 3175, 3184, 3195, 3572, 3622, 3676
Zero-point energy: 477.9 kJ/mol
Entropy at 298.15 K (vibrations below 60 cm^-1 counted as 60): 468.3 J/(mol K)
Rotational constants (GHz): 1.487, 0.336, 0.314

Nc1ccc([C@H]2C(=O)NC(=O)[C@@H]2F)cc1, C10H9FN2O2:

24
C10H9FN2O2
C 0.772 -0.319 -3.481
H -0.587 2.203 2.833
O 2.463 -1.554 -0.711
F -0.113 1.775 -2.758
N -2.005 0.152 3.747
H 0.679 2.265 0.728
N 1.663 -1.150 -2.826
O 0.591 -0.262 -4.666
C 0.052 0.468 -2.386
H 1.621 1.163 -1.142
H -0.440 -1.789 -0.063
H -1.706 0.803 4.454
H 2.215 -1.845 -3.303
C -1.241 0.174 2.581
H -2.156 -0.765 4.130
C 0.203 0.251 0.167
C -1.192 -0.944 1.743
C 0.929 0.316 -1.143
H -0.935 0.029 -2.231
C 0.154 1.360 1.006
C -0.478 -0.902 0.557
H -1.712 -1.849 2.028
C -0.559 1.328 2.197
C 1.783 -0.910 -1.463

Harmonic vibrations (cm^-1): 19, 39, 61, 128, 130, 171, 245, 281, 286, 325, 366, 400, 412, 415, 507, 526, 551, 615, 621, 629, 649, 661, 666, 734, 744, 824, 828, 842, 879, 911, 945, 968, 972, 1034, 1084, 1094, 1135, 1147, 1181, 1203, 1217, 1242, 1265, 1312, 1327, 1342, 1359, 1370, 1380, 1398, 1475, 1564, 1635, 1659, 1678, 1817, 1860, 3049, 3070, 3164, 3172, 3183, 3188, 3571, 3618, 3675
Zero-point energy: 477.4 kJ/mol
Entropy at 298.15 K (vibrations below 60 cm^-1 counted as 60): 469.5 J/(mol K)
Rotational constants (GHz): 1.338, 0.335, 0.301

CCOC#Cc1cn[nH]c1, C7H8N2O:

18
C7H8N2O
H -1.488 1.071 1.663
H -1.175 0.811 3.387
H 2.514 1.790 -3.565
O -0.282 -1.341 2.024
H -1.916 -1.557 3.175
H -2.267 -1.301 1.454
N 2.035 1.093 -3.027
C -1.657 -0.974 2.296
C 1.751 1.119 -1.709
H 0.599 -1.688 -2.892
C 1.091 -0.062 -1.428
C 0.586 -0.501 -0.175
C -1.792 0.507 2.543
N 1.609 -0.025 -3.642
H -2.831 0.748 2.765
C 1.035 -0.729 -2.676
C 0.161 -0.902 0.880
H 2.027 1.943 -1.075

Harmonic vibrations (cm^-1): 19, 53, 80, 109, 166, 253, 357, 395, 428, 449, 469, 527, 580, 649, 690, 814, 817, 859, 882, 944, 969, 1030, 1056, 1118, 1138, 1168, 1205, 1249, 1322, 1344, 1385, 1403, 1418, 1429, 1493, 1504, 1506, 1520, 1616, 2344, 3049, 3065, 3127, 3132, 3150, 3262, 3275, 3691
Zero-point energy: 373.9 kJ/mol
Entropy at 298.15 K (vibrations below 60 cm^-1 counted as 60): 413.3 J/(mol K)
Rotational constants (GHz): 4.380, 0.519, 0.493

COc1ccc(/C=C/CS)cc1, C10H12OS:

24
C10H12OS
C -1.434 1.260 -0.016
C 1.536 -0.654 1.280
C 0.429 0.191 1.193
C 1.947 -1.354 0.153
H -4.792 0.684 -0.645
S -4.878 1.698 -1.513
H 0.115 0.732 2.075
H 2.055 -0.751 2.221
H -3.449 2.921 0.006
H -3.243 3.357 -1.690
H 1.577 -1.762 -1.912
H -0.376 -0.273 -2.055
H -1.926 1.224 -2.070
C -2.157 1.613 -1.086
C 3.731 -2.376 1.315
C -3.334 2.520 -0.998
H 3.098 -2.784 2.104
C -0.280 0.358 0.007
O 3.004 -2.205 0.114
H 4.525 -3.079 1.086
C 0.153 -0.363 -1.117
C 1.245 -1.203 -1.048
H 4.165 -1.432 1.650
H -1.712 1.679 0.947

Harmonic vibrations (cm^-1): 19, 51, 79, 105, 121, 198, 232, 239, 268, 299, 318, 392, 423, 440, 475, 529, 581, 648, 700, 731, 755, 808, 816, 831, 858, 872, 947, 975, 987, 1008, 1029, 1083, 1093, 1130, 1183, 1192, 1197, 1214, 1241, 1269, 1286, 1323, 1329, 1343, 1369, 1454, 1478, 1480, 1506, 1518, 1555, 1624, 1661, 1701, 2706, 3022, 3058, 3090, 3116, 3132, 3160, 3168, 3174, 3190, 3208, 3220
Zero-point energy: 509.7 kJ/mol
Entropy at 298.15 K (vibrations below 60 cm^-1 counted as 60): 461.9 J/(mol K)
Rotational constants (GHz): 3.357, 0.253, 0.243

COc1ccc(/C=C\CS)cc1, C10H12OS:

24
C10H12OS
H -0.156 -4.075 -1.937
C 1.363 -0.582 -0.409
C 1.160 2.859 0.879
C -0.003 2.939 1.806
H -1.290 3.796 -0.005
H 2.445 -0.574 -0.424
C 0.678 0.607 -0.167
H -1.512 -4.900 -1.138
H -2.481 -0.657 -0.407
H -1.297 1.468 -0.049
H -0.105 -4.387 -0.184
H 0.320 3.298 2.783
H 1.833 3.707 0.895
S -1.232 4.180 1.275
H 1.270 -2.686 -0.789
C -0.752 -4.135 -1.025
C 1.445 1.844 0.050
O -1.448 -2.926 -0.790
C 0.697 -1.788 -0.616
C -0.694 -1.811 -0.601
C -0.724 0.561 -0.181
H -0.484 1.975 1.941
H 2.367 1.917 -0.517
C -1.401 -0.626 -0.392

Harmonic vibrations (cm^-1): 31, 58, 80, 119, 141, 205, 228, 252, 264, 319, 340, 401, 428, 482, 502, 547, 619, 657, 689, 725, 761, 779, 826, 838, 842, 862, 953, 983, 992, 1007, 1029, 1044, 1083, 1132, 1183, 1187, 1199, 1212, 1225, 1272, 1276, 1297, 1335, 1341, 1435, 1450, 1480, 1494, 1507, 1518, 1555, 1619, 1660, 1689, 2704, 3022, 3070, 3091, 3134, 3146, 3160, 3174, 3176, 3189, 3207, 3220
Zero-point energy: 511.1 kJ/mol
Entropy at 298.15 K (vibrations below 60 cm^-1 counted as 60): 456.6 J/(mol K)
Rotational constants (GHz): 2.077, 0.344, 0.304